Conformers (computed, gas phase, atoms numbered as in the SMILES, hydrogens last, ±0.004 eV)

CCC(=O)c1n[nH]c(CCCc2cccc(OC(F)(F)F)c2)n1

| conformer | shape | energy above the lowest (eV) |
| --- | --- | --- |
| 1 | C1-C2-C3-O4 -2°; C2-C3-C5-N6 -1°; N7-C8-C9-C10 125°; C8-C9-C10-C11 -58°; C9-C10-C11-C12 -55° | 0.000 |
| 2 | C1-C2-C3-O4 1°; C2-C3-C5-N6 1°; N7-C8-C9-C10 -98°; C8-C9-C10-C11 -66°; C9-C10-C11-C12 -63° | 0.002 |
| 3 | C1-C2-C3-O4 6°; C2-C3-C5-N6 8°; N7-C8-C9-C10 139°; C8-C9-C10-C11 -55°; C9-C10-C11-C12 -51° | 0.010 |
| 4 | C1-C2-C3-O4 2°; C2-C3-C5-N6 4°; N7-C8-C9-C10 141°; C8-C9-C10-C11 -57°; C9-C10-C11-C12 -52° | 0.011 |
| 5 | C1-C2-C3-O4 97°; C2-C3-C5-N6 -8°; N7-C8-C9-C10 97°; C8-C9-C10-C11 65°; C9-C10-C11-C12 64° | 0.014 |

O=C(O)/C(COC(F)(F)F)=N/O

| conformer | shape | energy above the lowest (eV) |
| --- | --- | --- |
| 1 | O1-C2-O3-H13 180°; O1-C2-C4-C5 2°; C2-C4-C5-O6 101°; C4-C5-O6-C7 -180°; C5-O6-C7-F8 -180°; hydrogen bond O3-H···N11 2.06 Å | 0.000 |
| 2 | O1-C2-O3-H13 179°; O1-C2-C4-C5 3°; C2-C4-C5-O6 114°; C4-C5-O6-C7 -81°; C5-O6-C7-F8 60°; hydrogen bond O3-H···N11 2.06 Å | 0.001 |
| 3 | O1-C2-O3-H13 0°; O1-C2-C4-C5 -3°; C2-C4-C5-O6 -98°; C4-C5-O6-C7 -176°; C5-O6-C7-F8 -59° | 0.026 |
| 4 | O1-C2-O3-H13 0°; O1-C2-C4-C5 8°; C2-C4-C5-O6 111°; C4-C5-O6-C7 -83°; C5-O6-C7-F8 179° | 0.029 |
| 5 | O1-C2-O3-H13 -180°; O1-C2-C4-C5 -2°; C2-C4-C5-O6 142°; C4-C5-O6-C7 -88°; C5-O6-C7-F8 176°; hydrogen bond O3-H···N11 2.03 Å; hydrogen bond O12-H···O6 1.91 Å | 0.118 |

O=C(O)/C(COC(F)(F)F)=N\O

| conformer | shape | energy above the lowest (eV) |
| --- | --- | --- |
| 1 | O1-C2-O3-H13 -174°; O1-C2-C4-C5 -15°; C2-C4-C5-O6 -72°; C4-C5-O6-C7 171°; C5-O6-C7-F8 -61°; hydrogen bond O3-H···O12 1.78 Å | 0.000 |
| 2 | O1-C2-O3-H13 -173°; O1-C2-C4-C5 -16°; C2-C4-C5-O6 -65°; C4-C5-O6-C7 -84°; C5-O6-C7-F8 63°; hydrogen bond O3-H···O12 1.79 Å | 0.013 |
| 3 | O1-C2-O3-H13 173°; O1-C2-C4-C5 17°; C2-C4-C5-O6 64°; C4-C5-O6-C7 69°; C5-O6-C7-F8 50°; hydrogen bond O3-H···O12 1.80 Å | 0.014 |
| 4 | O1-C2-O3-H13 1°; O1-C2-C4-C5 49°; C2-C4-C5-O6 62°; C4-C5-O6-C7 -174°; C5-O6-C7-F8 180° | 0.021 |
| 5 | O1-C2-O3-H13 -180°; O1-C2-C4-C5 0°; C2-C4-C5-O6 179°; C4-C5-O6-C7 100°; C5-O6-C7-F8 -175°; hydrogen bond O3-H···O12 1.74 Å | 0.027 |

O=[N+]([O-])c1cc(/C(=N/O)Oc2ccccc2)c(C/C=N/O)nn1

| conformer | shape | energy above the lowest (eV) |
| --- | --- | --- |
| 1 | O1-N2-C4-C5 -179°; C5-C6-C7-N8 29°; C7-N8-O9-H25 180°; C6-C7-O10-C11 -137°; C7-O10-C11-C12 23° | 0.000 |
| 2 | O1-N2-C4-C5 -6°; C5-C6-C7-N8 -157°; C7-N8-O9-H25 176°; C6-C7-O10-C11 -115°; C7-O10-C11-C12 -170° | 0.065 |
| 3 | O1-N2-C4-C5 -2°; C5-C6-C7-N8 163°; C7-N8-O9-H25 -180°; C6-C7-O10-C11 118°; C7-O10-C11-C12 160° | 0.070 |
| 4 | O1-N2-C4-C5 -175°; C5-C6-C7-N8 44°; C7-N8-O9-H25 -179°; C6-C7-O10-C11 48°; C7-O10-C11-C12 32° | 0.075 |
| 5 | O1-N2-C4-C5 -170°; C5-C6-C7-N8 -159°; C7-N8-O9-H25 180°; C6-C7-O10-C11 -120°; C7-O10-C11-C12 25° | 0.088 |

O=[N+]([O-])c1cc(/C(=N/O)Oc2ccccc2)c(C/C=N\O)nn1

| conformer | shape | energy above the lowest (eV) |
| --- | --- | --- |
| 1 | O1-N2-C4-C5 3°; C5-C6-C7-N8 -139°; C7-N8-O9-H25 179°; C6-C7-O10-C11 52°; C7-O10-C11-C12 37° | 0.000 |
| 2 | O1-N2-C4-C5 2°; C5-C6-C7-N8 -165°; C7-N8-O9-H25 177°; C6-C7-O10-C11 -122°; C7-O10-C11-C12 25° | 0.046 |
| 3 | O1-N2-C4-C5 -176°; C5-C6-C7-N8 144°; C7-N8-O9-H25 180°; C6-C7-O10-C11 119°; C7-O10-C11-C12 164° | 0.063 |
| 4 | O1-N2-C4-C5 -170°; C5-C6-C7-N8 32°; C7-N8-O9-H25 -179°; C6-C7-O10-C11 113°; C7-O10-C11-C12 173° | 0.077 |

c1cc(CCCNN[C@@H]2CCCCCCO2)ncn1

| conformer | shape | energy above the lowest (eV) |
| --- | --- | --- |
| 1 | C2-C3-C4-C5 135°; C3-C4-C5-C6 -68°; C4-C5-C6-N7 69°; C5-C6-N7-N8 58°; C6-N7-N8-C9 163°; hydrogen bond N8-H···N17 2.20 Å | 0.000 |
| 2 | C2-C3-C4-C5 105°; C3-C4-C5-C6 174°; C4-C5-C6-N7 63°; C5-C6-N7-N8 -178°; C6-N7-N8-C9 -91° | 0.018 |
| 3 | C2-C3-C4-C5 109°; C3-C4-C5-C6 176°; C4-C5-C6-N7 177°; C5-C6-N7-N8 61°; C6-N7-N8-C9 167° | 0.032 |
| 4 | C2-C3-C4-C5 -70°; C3-C4-C5-C6 -64°; C4-C5-C6-N7 -59°; C5-C6-N7-N8 105°; C6-N7-N8-C9 177°; hydrogen bond N8-H···N17 2.21 Å | 0.041 |
| 5 | C2-C3-C4-C5 94°; C3-C4-C5-C6 176°; C4-C5-C6-N7 57°; C5-C6-N7-N8 55°; C6-N7-N8-C9 153° | 0.079 |